# Conformers, calculated (isolated molecules, atoms numbered as in the SMILES, hydrogens last, ±0.004 eV)

## N[C@H](/C=N\O)c1ccc[nH]1

conformer	shape	energy above the lowest (eV)
1	H11-N1-C2-C3 -63°; N1-C2-C3-N4 70°; C3-N4-O5-H15 178°; N1-C2-C6-C7 153°	0.000
2	H11-N1-C2-C3 -171°; N1-C2-C3-N4 153°; C3-N4-O5-H15 -174°; N1-C2-C6-C7 1°; hydrogen bond N10-H···O5 2.13 Å	0.021
3	H11-N1-C2-C3 174°; N1-C2-C3-N4 156°; C3-N4-O5-H15 -175°; N1-C2-C6-C7 11°; hydrogen bond N10-H···O5 2.24 Å	0.027
4	H11-N1-C2-C3 -71°; N1-C2-C3-N4 -44°; C3-N4-O5-H15 24°; N1-C2-C6-C7 -105°; hydrogen bond O5-H···N1 1.78 Å; hydrogen bond N10-H···O5 2.16 Å	0.053
5	H11-N1-C2-C3 65°; N1-C2-C3-N4 -54°; C3-N4-O5-H15 175°; N1-C2-C6-C7 -107°; hydrogen bond N1-H···O5 2.20 Å; hydrogen bond N10-H···O5 2.09 Å	0.076

## N[C@H](/C=N/c1nnsn1)S(=O)(=O)CCc1cccc2c[nH]nc12

conformer	shape	energy above the lowest (eV)
1	H24-N1-C2-C3 -44°; N1-C2-C3-N4 25°; C3-N4-C5-N6 -44°; N1-C2-S10-O11 31°; C2-S10-C13-C14 -57°; hydrogen bond N21-H···N6 2.29 Å	0.000
2	H24-N1-C2-C3 70°; N1-C2-C3-N4 126°; C3-N4-C5-N6 18°; N1-C2-S10-O11 52°; C2-S10-C13-C14 -79°	0.006
3	H24-N1-C2-C3 -154°; N1-C2-C3-N4 10°; C3-N4-C5-N6 -151°; N1-C2-S10-O11 176°; C2-S10-C13-C14 -179°	0.021
4	H24-N1-C2-C3 177°; N1-C2-C3-N4 145°; C3-N4-C5-N6 -35°; N1-C2-S10-O11 176°; C2-S10-C13-C14 77°	0.028
5	H24-N1-C2-C3 62°; N1-C2-C3-N4 146°; C3-N4-C5-N6 29°; N1-C2-S10-O11 -60°; C2-S10-C13-C14 -92°	0.035

## N[C@H](C=O)[C@]1(Cl)CCCNC1(Br)Br

conformer	shape	energy above the lowest (eV)
1	H14-N1-C2-C3 57°; N1-C2-C3-O4 102°; N1-C2-C5-Cl6 61°; C2 on C5 equatorial; Cl6 on C5 axial; Br12 on C11 axial; Br13 on C11 equatorial	0.000
2	H14-N1-C2-C3 -160°; N1-C2-C3-O4 18°; N1-C2-C5-Cl6 -176°; C2 on C5 axial; Cl6 on C5 equatorial; Br12 on C11 equatorial; Br13 on C11 axial	0.031
3	H14-N1-C2-C3 153°; N1-C2-C3-O4 -19°; N1-C2-C5-Cl6 -172°; C2 on C5 axial; Cl6 on C5 equatorial; Br12 on C11 equatorial; Br13 on C11 axial; hydrogen bond N1-H···N10 2.17 Å	0.062
4	H14-N1-C2-C3 172°; N1-C2-C3-O4 -41°; N1-C2-C5-Cl6 158°; C2 on C5 equatorial; Cl6 on C5 axial; Br12 on C11 axial; Br13 on C11 equatorial	0.068
5	H14-N1-C2-C3 -64°; N1-C2-C3-O4 -29°; N1-C2-C5-Cl6 70°; C2 on C5 axial; Cl6 on C5 equatorial; Br12 on C11 equatorial; Br13 on C11 axial	0.139

## N[C@H](C=O)[C@H]1[C@H](C(=O)O)CC[C@@H](S)CN[C@H]1Br

conformer	shape	energy above the lowest (eV)
1	H18-N1-C2-C3 -22°; N1-C2-C3-O4 14°; N1-C2-C5-C6 -159°; C5-C6-C7-O8 -86°; C6-C7-O9-H24 179°; hydrogen bond N1-H···O4 2.11 Å	0.000
2	H18-N1-C2-C3 -54°; N1-C2-C3-O4 -3°; N1-C2-C5-C6 -58°; C5-C6-C7-O8 -27°; C6-C7-O9-H24 176°	0.064
3	H18-N1-C2-C3 -146°; N1-C2-C3-O4 4°; N1-C2-C5-C6 70°; C5-C6-C7-O8 -15°; C6-C7-O9-H24 179°	0.081
4	H18-N1-C2-C3 -152°; N1-C2-C3-O4 1°; N1-C2-C5-C6 42°; C5-C6-C7-O8 -40°; C6-C7-O9-H24 175°	0.173
5	H18-N1-C2-C3 162°; N1-C2-C3-O4 -18°; N1-C2-C5-C6 -71°; C5-C6-C7-O8 94°; C6-C7-O9-H24 179°	0.210